Relaxed molecules, calculated positions (bohr). Atoms in the order of the SMILES, hydrogens last

**NC/C=C/C=C\C=C/C(=O)O**

22
NC/C=C/C=C\C=C/C(=O)O
N -3.197 -1.470 -6.092
C -1.321 -3.484 -6.020
C 0.204 -3.447 -3.640
C 0.098 -1.636 -1.871
C 1.621 -1.739 0.401
C 1.665 -0.031 2.306
C 0.150 2.239 2.346
C 0.071 4.002 4.185
C 1.544 3.927 6.542
O 3.024 2.325 7.217
O 1.036 5.981 7.982
H -4.570 -1.809 -4.803
H -4.045 -1.423 -7.800
H -0.048 -3.228 -7.627
H -2.133 -5.381 -6.234
H 1.474 -5.035 -3.368
H -1.155 -0.054 -2.183
H 2.841 -3.376 0.575
H 2.893 -0.358 3.900
H -1.056 2.580 0.729
H -1.150 5.623 3.975
H 2.059 5.801 9.479

Bonds of each atom but hydrogen, with their lengths:
N1: C2 2.753, H12 1.914, H13 1.908
C2: N1 2.753, C3 2.827, H14 2.066, H15 2.075
C3: C2 2.827, C4 2.534, H16 2.051
C4: C3 2.534, C5 2.737, H17 2.042
C5: C4 2.737, C6 2.559, H18 2.049
C6: C5 2.559, C7 2.729, H19 2.039
C7: C6 2.729, C8 2.549, H20 2.046
C8: C7 2.549, C9 2.780, H21 2.040
C9: C8 2.780, O10 2.283, O11 2.559
O10: C9 2.283
O11: C9 2.559, H22 1.822

Double bonds: C3=C4, C5=C6, C7=C8, C9=O10

Angles: N1–C2–C3 112°, C2–C3–C4 125°, C3–C4–C5 122°, C4–C5–C6 127°, C5–C6–C7 124°, C6–C7–C8 127°, C7–C8–C9 125°, C8–C9–O10 128°, C8–C9–O11 110°, O10–C9–O11 122°

**Cc1ccc(C=C=CCCl)cc1**

23
Cc1ccc(C=C=CCCl)cc1
C 0.760 5.139 -5.748
C 0.147 3.003 -3.981
C -1.717 1.244 -4.568
C -2.246 -0.756 -2.947
C -0.920 -1.047 -0.691
C -1.521 -3.181 0.983
C -0.285 -3.739 3.061
C 0.971 -4.254 5.126
C 0.283 -3.164 7.636
Cl 2.787 -1.184 8.788
C 0.949 0.720 -0.090
C 1.467 2.708 -1.712
H 1.275 6.837 -4.708
H 2.351 4.648 -6.965
H -0.841 5.582 -6.960
H -2.775 1.439 -6.308
H -3.707 -2.102 -3.438
H -3.095 -4.375 0.437
H 2.598 -5.497 5.061
H 0.027 -4.625 9.055
H -1.398 -1.999 7.515
H 1.982 0.535 1.667
H 2.910 4.066 -1.209

Bonds of each atom but hydrogen, with their lengths:
C1: C2 2.839, H13 2.057, H14 2.062, H15 2.056
C2: C1 2.839, C3 2.629, C12 2.642
C3: C2 2.629, C4 2.628, H16 2.046
C4: C3 2.628, C5 2.633, H17 2.046
C5: C4 2.633, C6 2.778, C11 2.641
C6: C5 2.778, C7 2.481, H18 2.050
C7: C6 2.481, C8 2.471
C8: C7 2.471, C9 2.822, H19 2.049
C9: C8 2.822, Cl10 3.394, H20 2.053, H21 2.049
Cl10: C9 3.394
C11: C5 2.641, C12 2.618, H22 2.047
C12: C2 2.642, C11 2.618, H23 2.044

Double bonds: C6=C7, C7=C8
Aromatic bonds: C2:C3, C2:C12, C3:C4, C4:C5, C5:C11, C11:C12

Angles: C1–C2–C3 121°, C1–C2–C12 121°, C3–C2–C12 118°, C2–C3–C4 121°, C3–C4–C5 121°, C4–C5–C6 119°, C4–C5–C11 119°, C6–C5–C11 122°, C5–C6–C7 125°, C6–C7–C8 179°, C7–C8–C9 123°, C8–C9–Cl10 110°, C5–C11–C12 120°, C2–C12–C11 121°

**N#CC/C=N\OC(=O)CN**

17
N#CC/C=N\OC(=O)CN
N -5.617 6.457 4.508
C -4.007 5.370 3.513
C -2.010 3.948 2.245
C -2.859 1.321 1.570
N -1.499 -0.307 0.434
O 0.892 0.747 -0.085
C 2.499 -0.902 -1.308
O 4.554 -0.124 -1.820
C 1.541 -3.542 -1.887
N 3.372 -5.113 -3.160
H -1.421 4.948 0.543
H -0.349 3.849 3.461
H -4.741 0.683 2.052
H -0.172 -3.381 -3.016
H 0.953 -4.419 -0.122
H 3.898 -4.297 -4.807
H 4.966 -5.234 -2.115

Bonds of each atom but hydrogen, with their lengths:
N1: C2 2.183
C2: N1 2.183, C3 2.760
C3: C2 2.760, C4 2.842, H11 2.060, H12 2.061
C4: C3 2.842, N5 2.406, H13 2.045
N5: C4 2.406, O6 2.664
O6: N5 2.664, C7 2.607
C7: O6 2.607, O8 2.256, C9 2.868
O8: C7 2.256
C9: C7 2.868, N10 2.728, H14 2.058, H15 2.057
N10: C9 2.728, H16 1.912, H17 1.910

Double bonds: C4=N5, C7=O8
Triple bond: N1#C2

Angles: N1–C2–C3 179°, C2–C3–C4 112°, C3–C4–N5 125°, C4–N5–O6 109°, N5–O6–C7 113°, O6–C7–O8 117°, O6–C7–C9 118°, O8–C7–C9 125°, C7–C9–N10 114°

**CC(=O)OC(=O)/C=C/[C@H](O)C(C)C**

27
CC(=O)OC(=O)/C=C/[C@H](O)C(C)C
C -1.058 -4.912 7.790
C 0.122 -2.424 7.143
O 0.954 -0.956 8.632
O 0.095 -1.671 4.615
C 0.262 -3.368 2.671
O 0.860 -5.542 2.943
C -0.295 -2.203 0.210
C -0.882 0.234 -0.087
C -1.425 1.452 -2.584
O -1.553 -0.307 -4.597
C 0.590 3.425 -3.251
C 3.155 2.207 -3.729
C -0.254 4.985 -5.519
H -2.668 -5.318 6.580
H -1.623 -4.839 9.761
H 0.319 -6.409 7.509
H -0.148 -3.471 -1.384
H -0.959 1.457 1.552
H -3.233 2.453 -2.407
H -3.034 -1.328 -4.376
H 0.742 4.674 -1.611
H 3.056 0.948 -5.355
H 4.560 3.660 -4.121
H 3.798 1.115 -2.108
H -0.481 3.779 -7.171
H -2.049 5.930 -5.153
H 1.149 6.427 -5.959

Bonds of each atom but hydrogen, with their lengths:
C1: C2 2.829, H14 2.055, H15 2.052, H16 2.053
C2: C1 2.829, O3 2.250, O4 2.638
O3: C2 2.250
O4: C2 2.638, C5 2.586
C5: O4 2.586, O6 2.271, C7 2.779
O6: C5 2.271
C7: C5 2.779, C8 2.524, H17 2.042
C8: C7 2.524, C9 2.831, H18 2.046
C9: C8 2.831, O10 2.676, C11 2.898, H19 2.074
O10: C9 2.676, H20 1.812
C11: C9 2.898, C12 2.879, C13 2.879, H21 2.067
C12: C11 2.879, H22 2.059, H23 2.059, H24 2.058
C13: C11 2.879, H25 2.058, H26 2.061, H27 2.059

Double bonds: C2=O3, C5=O6, C7=C8

Angles: C1–C2–O3 125°, C1–C2–O4 118°, O3–C2–O4 117°, C2–O4–C5 122°, O4–C5–O6 124°, O4–C5–C7 112°, O6–C5–C7 124°, C5–C7–C8 124°, C7–C8–C9 124°, C8–C9–O10 113°, C8–C9–C11 111°, O10–C9–C11 108°, C9–C11–C12 112°, C9–C11–C13 110°, C12–C11–C13 111°

**Cc1ccc(CC(=O)CC(F)F)cc1**

26
Cc1ccc(CC(=O)CC(F)F)cc1
C -7.851 0.013 -0.496
C -5.048 -0.056 -0.941
C -3.717 -2.323 -0.854
C -1.132 -2.394 -1.326
C 0.190 -0.192 -1.898
C 3.002 -0.211 -2.360
C 4.401 1.033 -0.200
O 5.729 2.869 -0.498
C 4.007 -0.086 2.417
C 6.381 0.098 3.969
F 5.901 -0.623 6.386
F 8.133 -1.536 3.032
C -1.134 2.086 -1.972
C -3.714 2.150 -1.500
H -8.458 -1.574 0.662
H -8.877 -0.086 -2.282
H -8.412 1.754 0.447
H -4.710 -4.058 -0.418
H -0.137 -4.181 -1.260
H 3.673 -2.156 -2.520
H 3.488 0.802 -4.083
H 2.511 0.984 3.347
H 3.407 -2.052 2.325
H 7.209 1.976 3.989
H -0.135 3.820 -2.401
H -4.708 3.936 -1.569

Bonds of each atom but hydrogen, with their lengths:
C1: C2 2.839, H15 2.056, H16 2.062, H17 2.058
C2: C1 2.839, C3 2.630, C14 2.638
C3: C2 2.630, C4 2.629, H18 2.046
C4: C3 2.629, C5 2.631, H19 2.046
C5: C4 2.631, C6 2.850, C13 2.636
C6: C5 2.850, C7 2.858, H20 2.064, H21 2.057
C7: C6 2.858, O8 2.285, C9 2.873
O8: C7 2.285
C9: C7 2.873, C10 2.842, H22 2.061, H23 2.058
C10: C9 2.842, F11 2.568, F12 2.572, H24 2.053
F11: C10 2.568
F12: C10 2.572
C13: C5 2.636, C14 2.624, H25 2.047
C14: C2 2.638, C13 2.624, H26 2.045

Double bond: C7=O8
Aromatic bonds: C2:C3, C2:C14, C3:C4, C4:C5, C5:C13, C13:C14

Angles: C1–C2–C3 121°, C1–C2–C14 121°, C3–C2–C14 118°, C2–C3–C4 121°, C3–C4–C5 121°, C4–C5–C6 122°, C4–C5–C13 118°, C6–C5–C13 120°, C5–C6–C7 111°, C6–C7–O8 122°, C6–C7–C9 117°, O8–C7–C9 121°, C7–C9–C10 111°, C9–C10–F11 110°, C9–C10–F12 109°, F11–C10–F12 107°, C5–C13–C14 121°, C2–C14–C13 121°

**CC(=O)C[C@H](O)/C=C/C(=O)OC(F)(F)F**

24
CC(=O)C[C@H](O)/C=C/C(=O)OC(F)(F)F
C -3.959 -3.333 6.389
C -2.143 -1.294 5.611
O -0.882 -0.146 7.148
C -1.963 -0.724 2.813
C 0.081 1.219 2.210
O -0.440 3.554 3.401
C 0.154 1.712 -0.566
C 1.922 0.803 -2.112
C 1.770 1.321 -4.841
O 0.179 2.480 -5.940
O 3.833 0.215 -6.032
C 4.023 0.458 -8.599
F 2.085 -0.583 -9.784
F 6.105 -0.742 -9.278
F 4.214 2.845 -9.309
H -3.427 -5.120 5.510
H -5.854 -2.869 5.723
H -3.960 -3.528 8.430
H -1.619 -2.489 1.800
H -3.803 -0.025 2.177
H 1.909 0.478 2.835
H -0.363 3.221 5.190
H -1.366 2.855 -1.336
H 3.503 -0.307 -1.448

Bonds of each atom but hydrogen, with their lengths:
C1: C2 2.839, H16 2.061, H17 2.062, H18 2.050
C2: C1 2.839, O3 2.296, C4 2.861
O3: C2 2.296
C4: C2 2.861, C5 2.884, H19 2.064, H20 2.069
C5: C4 2.884, O6 2.672, C7 2.820, H21 2.069
O6: C5 2.672, H22 1.821
C7: C5 2.820, C8 2.518, H23 2.052
C8: C7 2.518, C9 2.782, H24 2.043
C9: C8 2.782, O10 2.254, O11 2.626
O10: C9 2.254
O11: C9 2.626, C12 2.585
C12: O11 2.585, F13 2.499, F14 2.497, F15 2.498
F13: C12 2.499
F14: C12 2.497
F15: C12 2.498

Double bonds: C2=O3, C7=C8, C9=O10

Angles: C1–C2–O3 122°, C1–C2–C4 117°, O3–C2–C4 121°, C2–C4–C5 113°, C4–C5–O6 111°, C4–C5–C7 110°, O6–C5–C7 107°, C5–C7–C8 124°, C7–C8–C9 120°, C8–C9–O10 128°, C8–C9–O11 109°, O10–C9–O11 123°, C9–O11–C12 118°, O11–C12–F13 112°, O11–C12–F14 107°, O11–C12–F15 112°, F13–C12–F14 109°, F13–C12–F15 109°, F14–C12–F15 109°

**C/C(=C\Cc1ccccc1)C(F)(F)F**

25
C/C(=C\Cc1ccccc1)C(F)(F)F
C -1.442 -4.973 2.089
C -0.803 -2.493 3.299
C -1.236 -0.184 2.379
C -2.453 0.446 -0.099
C -0.606 1.714 -1.871
C -1.035 4.148 -2.773
C 0.676 5.295 -4.407
C 2.841 4.013 -5.158
C 3.290 1.583 -4.261
C 1.582 0.446 -2.626
C 0.474 -2.753 5.818
F -0.972 -4.065 7.441
F 1.013 -0.554 6.923
F 2.657 -4.033 5.608
H 0.256 -6.115 1.858
H -2.301 -4.714 0.244
H -2.747 -6.042 3.270
H -0.621 1.422 3.485
H -4.034 1.724 0.246
H -3.227 -1.236 -0.994
H -2.724 5.151 -2.199
H 0.317 7.186 -5.092
H 4.172 4.901 -6.427
H 4.973 0.575 -4.832
H 1.949 -1.436 -1.914

Bonds of each atom but hydrogen, with their lengths:
C1: C2 2.832, H15 2.059, H16 2.052, H17 2.059
C2: C1 2.832, C3 2.523, C11 2.836
C3: C2 2.523, C4 2.832, H18 2.045
C4: C3 2.832, C5 2.856, H19 2.062, H20 2.057
C5: C4 2.856, C6 2.631, C10 2.639
C6: C5 2.631, C7 2.629, H21 2.047
C7: C6 2.629, C8 2.626, H22 2.043
C8: C7 2.626, C9 2.629, H23 2.042
C9: C8 2.629, C10 2.624, H24 2.043
C10: C5 2.639, C9 2.624, H25 2.045
C11: C2 2.836, F12 2.539, F13 2.519, F14 2.539
F12: C11 2.539
F13: C11 2.519
F14: C11 2.539

Double bond: C2=C3
Aromatic bonds: C5:C6, C5:C10, C6:C7, C7:C8, C8:C9, C9:C10

Angles: C1–C2–C3 127°, C1–C2–C11 114°, C3–C2–C11 119°, C2–C3–C4 127°, C3–C4–C5 111°, C4–C5–C6 121°, C4–C5–C10 120°, C6–C5–C10 119°, C5–C6–C7 121°, C6–C7–C8 120°, C7–C8–C9 120°, C8–C9–C10 120°, C5–C10–C9 121°, C2–C11–F12 111°, C2–C11–F13 114°, C2–C11–F14 111°, F12–C11–F13 107°, F12–C11–F14 106°, F13–C11–F14 107°

**O=C(/C=C\[C@H](O)C1CC1)CCO**

26
O=C(/C=C\[C@H](O)C1CC1)CCO
O 1.946 1.349 0.145
C 2.211 -0.375 1.658
C 0.293 -2.364 2.070
C -2.141 -2.253 1.379
C -3.472 -0.201 -0.040
O -5.859 0.068 1.185
C -3.817 -0.927 -2.769
C -4.376 1.146 -4.640
C -1.864 -0.185 -4.680
C 4.567 -0.582 3.261
C 6.498 1.449 2.660
O 5.574 3.897 3.185
H 0.925 -3.997 3.129
H -3.366 -3.814 1.890
H -2.399 1.556 0.055
H -6.912 1.053 0.084
H -4.784 -2.707 -3.054
H -5.702 0.752 -6.137
H -4.403 3.064 -3.939
H -0.244 0.840 -3.988
H -1.499 -1.482 -6.209
H 5.370 -2.466 2.985
H 3.998 -0.470 5.244
H 7.074 1.290 0.681
H 8.168 1.187 3.831
H 4.217 4.175 2.008

Bonds of each atom but hydrogen, with their lengths:
O1: C2 2.309
C2: O1 2.309, C3 2.794, C10 2.857
C3: C2 2.794, C4 2.533, H13 2.046
C4: C3 2.533, C5 2.828, H14 2.049
C5: C4 2.828, O6 2.696, C7 2.845, H15 2.061
O6: C5 2.696, H16 1.814
C7: C5 2.845, C8 2.848, C9 2.831, H17 2.046
C8: C7 2.848, C9 2.843, H18 2.038, H19 2.042
C9: C7 2.831, C8 2.843, H20 2.038, H21 2.038
C10: C2 2.857, C11 2.866, H22 2.067, H23 2.066
C11: C10 2.866, O12 2.669, H24 2.067, H25 2.056
O12: C11 2.669, H26 1.818

Double bonds: O1=C2, C3=C4

Angles: O1–C2–C3 123°, O1–C2–C10 121°, C3–C2–C10 116°, C2–C3–C4 126°, C3–C4–C5 128°, C4–C5–O6 105°, C4–C5–C7 111°, O6–C5–C7 111°, C5–C7–C8 118°, C5–C7–C9 120°, C8–C7–C9 60°, C7–C8–C9 60°, C7–C9–C8 60°, C2–C10–C11 113°, C10–C11–O12 112°